Isomers (calculated, isolated molecules, 298.15 K)

C4H8S (±0.6 kJ/mol)

isomer	enthalpy above the lowest of these (kJ/mol)
C/C=C/SC	0.7
C/C=C\SC	0.0

C3H6N2O (±0.7 kJ/mol)

isomer	enthalpy above the lowest of these (kJ/mol)
CC(=O)/C=N\N	0.0
CC(=O)/C=N/N	3.8

C7H12O3S (±2 kJ/mol)

isomer	enthalpy above the lowest of these (kJ/mol)
COCCC(=O)/C=C/[S@](C)=O	117.4
C[S@](=O)/C=C/C(=O)CCCO	74.4
C[S@](=O)CC(=O)/C=C/CCO	58.7
CC/C=C/C(=O)OC[S@](C)=O	32.8
CC/C=C/C(=O)CS(C)(=O)=O	0.0

C9H11BrO2 (±2 kJ/mol)

isomer	enthalpy above the lowest of these (kJ/mol)
Cc1ccc(C(O)(O)CBr)cc1	0.0
CO[C@](O)(CBr)c1ccccc1	54.8
COC[C@H](Br)Oc1ccccc1	126.2
OCC[C@H](Br)Oc1ccccc1	77.0

C7H10F3NO (±0.9 kJ/mol)

isomer	enthalpy above the lowest of these (kJ/mol)
CC(=O)N[C@H]1CC[C@H]1C(F)(F)F	3.5
CC(=O)N[C@H]1CC[C@@H]1C(F)(F)F	0.0

C9H10F3N3S (±3 kJ/mol)

isomer	enthalpy above the lowest of these (kJ/mol)
NCNC(=S)Nc1ccc(C(F)(F)F)cc1	0.0
CN(C)/C(=C/C(F)(F)F)Sc1cnccn1	166.8
C=Cc1nnc(SC)c(C(F)(F)F)c1CN	213.2

C17H22N4 (±1.3 kJ/mol)

isomer	enthalpy above the lowest of these (kJ/mol)
c1ccc(CC[C@H]2CC[C@@H](CCc3ncncn3)N2)cc1	2.3
c1ccc(CC[C@H]2CC[C@H](CCc3ncncn3)N2)cc1	0.0

C12H15NO2 (±1 kJ/mol)

isomer	enthalpy above the lowest of these (kJ/mol)
C=C(C)C/C(=N/O)c1ccc(OC)cc1	7.9
C=C(C)C/C(=N\O)c1ccc(OC)cc1	0.0